Reaction energies, calculated (isolated molecules, 298.15 K, ±0.7 kcal/mol)

reaction: ΔH (kcal/mol) | Gibbs energy of reaction (kcal/mol) | log10 K
- O=c1ccn(C(F)F)cc1 + chlorine, ClCl → O=c1ccn(C(F)F)cc1Cl + hydrogen chloride, Cl: -26.4 | -25.8 | 18.9